# Computed conformers (isolated molecules, atoms numbered as in the SMILES, hydrogens last, ±0.4 kJ/mol)

## O=C([C@H]1CCCC[C@H]1Cl)[C@@H]1OCCCCc2ncccc21

{"conformer": "1", "shape": "O1-C2-C3-C4 -64°; O1-C2-C10-O11 137°; C2 on C3 axial; Cl9 on C8 equatorial", "delta_e_kj_per_mol": 0.0}
{"conformer": "2", "shape": "O1-C2-C3-C4 -89°; O1-C2-C10-O11 25°; C2 on C3 axial; Cl9 on C8 equatorial", "delta_e_kj_per_mol": 2.7}
{"conformer": "3", "shape": "O1-C2-C3-C4 -11°; O1-C2-C10-O11 -177°", "delta_e_kj_per_mol": 13.8}
{"conformer": "4", "shape": "O1-C2-C3-C4 -10°; O1-C2-C10-O11 176°", "delta_e_kj_per_mol": 16.0}

## O=C(/C=C(\S)c1ccccc1)Nc1ccccc1[N+](=O)[O-]

{"conformer": "1", "shape": "O1-C2-C3-C4 2°; C3-C4-S5-H23 -3°; C3-C4-C6-C7 139°; O1-C2-N12-C13 -1°; C2-N12-C13-C14 -2°; hydrogen bond N12-H···O20 1.80 Å", "delta_e_kj_per_mol": 0.0}
{"conformer": "2", "shape": "O1-C2-C3-C4 17°; C3-C4-S5-H23 -9°; C3-C4-C6-C7 -36°; O1-C2-N12-C13 -164°; C2-N12-C13-C14 33°; hydrogen bond N12-H···O20 2.01 Å", "delta_e_kj_per_mol": 20.1}
{"conformer": "3", "shape": "O1-C2-C3-C4 146°; C3-C4-S5-H23 160°; C3-C4-C6-C7 136°; O1-C2-N12-C13 -3°; C2-N12-C13-C14 -18°; hydrogen bond N12-H···O21 1.85 Å", "delta_e_kj_per_mol": 22.7}
{"conformer": "4", "shape": "O1-C2-C3-C4 136°; C3-C4-S5-H23 -165°; C3-C4-C6-C7 -133°; O1-C2-N12-C13 -4°; C2-N12-C13-C14 -12°; hydrogen bond N12-H···O21 1.82 Å", "delta_e_kj_per_mol": 23.2}
{"conformer": "5", "shape": "O1-C2-C3-C4 1°; C3-C4-S5-H23 -2°; C3-C4-C6-C7 137°; O1-C2-N12-C13 4°; C2-N12-C13-C14 131°", "delta_e_kj_per_mol": 25.0}

## O=C(/C=C/[C@]12CC[C@@H]1CC2)[C@@]1([N+](=O)[O-])CS1

{"conformer": "1", "shape": "O1-C2-C3-C4 -169°; C3-C4-C5-C6 -148°; O1-C2-C11-N12 -124°; C2-C11-N12-O13 -153°", "delta_e_kj_per_mol": 0.0}
{"conformer": "2", "shape": "O1-C2-C3-C4 1°; C3-C4-C5-C6 -152°; O1-C2-C11-N12 -120°; C2-C11-N12-O13 3°", "delta_e_kj_per_mol": 1.2}
{"conformer": "3", "shape": "O1-C2-C3-C4 3°; C3-C4-C5-C6 -145°; O1-C2-C11-N12 -122°; C2-C11-N12-O13 7°", "delta_e_kj_per_mol": 1.4}
{"conformer": "4", "shape": "O1-C2-C3-C4 4°; C3-C4-C5-C6 96°; O1-C2-C11-N12 -121°; C2-C11-N12-O13 -178°", "delta_e_kj_per_mol": 5.9}
{"conformer": "5", "shape": "O1-C2-C3-C4 -169°; C3-C4-C5-C6 95°; O1-C2-C11-N12 -122°; C2-C11-N12-O13 24°", "delta_e_kj_per_mol": 6.6}

## O=C(/C=C/[C@]12CC[C@H]1CC2)[C@@]1([N+](=O)[O-])CS1

{"conformer": "1", "shape": "O1-C2-C3-C4 3°; C3-C4-C5-C6 -6°; O1-C2-C11-N12 -123°; C2-C11-N12-O13 7°", "delta_e_kj_per_mol": 0.0}
{"conformer": "2", "shape": "O1-C2-C3-C4 4°; C3-C4-C5-C6 -134°; O1-C2-C11-N12 -119°; C2-C11-N12-O13 -178°", "delta_e_kj_per_mol": 0.5}
{"conformer": "3", "shape": "O1-C2-C3-C4 -169°; C3-C4-C5-C6 108°; O1-C2-C11-N12 -121°; C2-C11-N12-O13 22°", "delta_e_kj_per_mol": 0.6}
{"conformer": "4", "shape": "O1-C2-C3-C4 3°; C3-C4-C5-C6 115°; O1-C2-C11-N12 -122°; C2-C11-N12-O13 -176°", "delta_e_kj_per_mol": 0.6}
{"conformer": "5", "shape": "O1-C2-C3-C4 2°; C3-C4-C5-C6 106°; O1-C2-C11-N12 -122°; C2-C11-N12-O13 -177°", "delta_e_kj_per_mol": 0.8}

## O=C(/C=N/O)[C@@H](OC(F)F)[C@@H]1CCCN1

{"conformer": "1", "shape": "O1-C2-C3-N4 176°; C3-N4-O5-H17 179°; O1-C2-C6-O7 -21°; C2-C6-O7-C8 -93°; C6-O7-C8-F9 -68°", "delta_e_kj_per_mol": 0.0}
{"conformer": "2", "shape": "O1-C2-C3-N4 179°; C3-N4-O5-H17 179°; O1-C2-C6-O7 -25°; C2-C6-O7-C8 -91°; C6-O7-C8-F9 -65°", "delta_e_kj_per_mol": 2.4}
{"conformer": "3", "shape": "O1-C2-C3-N4 177°; C3-N4-O5-H17 178°; O1-C2-C6-O7 -37°; C2-C6-O7-C8 -87°; C6-O7-C8-F9 -65°", "delta_e_kj_per_mol": 4.9}
{"conformer": "4", "shape": "O1-C2-C3-N4 177°; C3-N4-O5-H17 179°; O1-C2-C6-O7 -22°; C2-C6-O7-C8 -93°; C6-O7-C8-F9 -177°", "delta_e_kj_per_mol": 8.7}

## O=C(/C=N/O)[C@@H](OC(F)F)[C@H]1CCCN1

{"conformer": "1", "shape": "O1-C2-C3-N4 172°; C3-N4-O5-H17 179°; O1-C2-C6-O7 -13°; C2-C6-O7-C8 -95°; C6-O7-C8-F9 51°", "delta_e_kj_per_mol": 0.0}
{"conformer": "2", "shape": "O1-C2-C3-N4 165°; C3-N4-O5-H17 179°; O1-C2-C6-O7 -5°; C2-C6-O7-C8 -72°; C6-O7-C8-F9 177°", "delta_e_kj_per_mol": 1.6}
{"conformer": "3", "shape": "O1-C2-C3-N4 170°; C3-N4-O5-H17 178°; O1-C2-C6-O7 -35°; C2-C6-O7-C8 -89°; C6-O7-C8-F9 52°", "delta_e_kj_per_mol": 2.2}
{"conformer": "4", "shape": "O1-C2-C3-N4 163°; C3-N4-O5-H17 179°; O1-C2-C6-O7 -2°; C2-C6-O7-C8 -73°; C6-O7-C8-F9 178°", "delta_e_kj_per_mol": 4.9}
{"conformer": "5", "shape": "O1-C2-C3-N4 166°; C3-N4-O5-H17 -178°; O1-C2-C6-O7 134°; C2-C6-O7-C8 -77°; C6-O7-C8-F9 71°", "delta_e_kj_per_mol": 9.1}